Isomers (computed, gas phase, 298.15 K)

C7H8N2O3 (±0.2 kcal/mol):

| isomer | relative enthalpy (kcal/mol) |
| --- | --- |
| C=C[C@@H](O/C=C\CC#N)[N+](=O)[O-] | 0.0 |
| C=C[C@@H](O/C=C/CC#N)[N+](=O)[O-] | 0.2 |

C8H12O2 (±0.5 kcal/mol):

| isomer | relative enthalpy (kcal/mol) |
| --- | --- |
| O=C[C@H]1CC[C@H](C=O)CC1 | 0.0 |
| CC/C=C/[C@@H]1C[C@H]1C(=O)O | 8.1 |
| COC(=O)/C=C\[C@@H]1C[C@H]1C | 18.6 |
| C/C=C/[C@@H]1C[C@@H]1OC(C)=O | 19.0 |
| COC/C=C/[C@@H]1C[C@H]1C=O | 45.6 |

C7H12O (±0.4 kcal/mol):

| isomer | relative enthalpy (kcal/mol) |
| --- | --- |
| C[C@@H]1CCCCC1=O | 0.0 |
| C[C@@H]1CC[C@@H](C)C1=O | 1.2 |
| CC[C@@H]1CCCC1=O | 3.2 |
| CC(C)[C@@H]1CCC1=O | 20.8 |
| C1C[C@@H](C2CC2)CO1 | 37.5 |
| CC(C)(C)[C@@H]1CC1=O | 40.1 |